## Conformers, computed (gas phase, atoms numbered as in the SMILES, hydrogens last, ±0.1 kcal/mol)

### CO[C@@]1(C)C[C@](OC)(N(C)C)CO1

| conformer | shape | ΔE (kcal/mol) |
| --- | --- | --- |
| 1 | C1-O2-C3-C4 60°; C5-C6-O7-C8 175°; C5-C6-N9-C10 63° | 0.00 |
| 2 | C1-O2-C3-C4 60°; C5-C6-O7-C8 -65°; C5-C6-N9-C10 -57° | 0.84 |
| 3 | C1-O2-C3-C4 61°; C5-C6-O7-C8 50°; C5-C6-N9-C10 -177° | 1.71 |
| 4 | C1-O2-C3-C4 174°; C5-C6-O7-C8 136°; C5-C6-N9-C10 -174° | 2.70 |
| 5 | C1-O2-C3-C4 74°; C5-C6-O7-C8 -57°; C5-C6-N9-C10 -43° | 3.24 |

### CO[C@@]1(C)C[C@@H](S)[C@](C)(O[C@@H](c2nc(F)ns2)[N+](=O)[O-])C1

| conformer | shape | ΔE (kcal/mol) |
| --- | --- | --- |
| 1 | C1-O2-C3-C4 -57°; C5-C6-S7-H31 50°; C6-C8-O10-C11 74°; C8-O10-C11-C12 147°; O10-C11-C12-N13 -175° | 0.00 |
| 2 | C1-O2-C3-C4 -58°; C5-C6-S7-H31 -132°; C6-C8-O10-C11 75°; C8-O10-C11-C12 149°; O10-C11-C12-N13 -179° | 0.16 |
| 3 | C1-O2-C3-C4 51°; C5-C6-S7-H31 180°; C6-C8-O10-C11 -179°; C8-O10-C11-C12 154°; O10-C11-C12-N13 -114° | 0.55 |
| 4 | C1-O2-C3-C4 -59°; C5-C6-S7-H31 -128°; C6-C8-O10-C11 70°; C8-O10-C11-C12 144°; O10-C11-C12-N13 62° | 1.89 |
| 5 | C1-O2-C3-C4 55°; C5-C6-S7-H31 49°; C6-C8-O10-C11 -174°; C8-O10-C11-C12 153°; O10-C11-C12-N13 -108° | 2.13 |

### CO[C@@]1(C)C[C@@H](S)[C@](C)(O[C@H](c2nc(F)ns2)[N+](=O)[O-])C1

| conformer | shape | ΔE (kcal/mol) |
| --- | --- | --- |
| 1 | C1-O2-C3-C4 -57°; C5-C6-S7-H31 -173°; C6-C8-O10-C11 178°; C8-O10-C11-C12 -165°; O10-C11-C12-N13 180° | 0.00 |
| 2 | C1-O2-C3-C4 -57°; C5-C6-S7-H31 -71°; C6-C8-O10-C11 167°; C8-O10-C11-C12 -173°; O10-C11-C12-N13 178° | 1.29 |
| 3 | C1-O2-C3-C4 178°; C5-C6-S7-H31 -173°; C6-C8-O10-C11 167°; C8-O10-C11-C12 -173°; O10-C11-C12-N13 175° | 1.72 |
| 4 | C1-O2-C3-C4 -59°; C5-C6-S7-H31 57°; C6-C8-O10-C11 71°; C8-O10-C11-C12 -151°; O10-C11-C12-N13 121° | 2.23 |

### CO[C@@]1(C)C[C@H](S)[C@@](C)(O[C@@H](c2nc(F)ns2)[N+](=O)[O-])C1

| conformer | shape | ΔE (kcal/mol) |
| --- | --- | --- |
| 1 | C1-O2-C3-C4 -62°; C5-C6-S7-H31 168°; C6-C8-O10-C11 56°; C8-O10-C11-C12 150°; O10-C11-C12-N13 177° | 0.00 |
| 2 | C1-O2-C3-C4 51°; C5-C6-S7-H31 161°; C6-C8-O10-C11 60°; C8-O10-C11-C12 118°; O10-C11-C12-N13 -166° | 1.39 |
| 3 | C1-O2-C3-C4 -66°; C5-C6-S7-H31 -55°; C6-C8-O10-C11 60°; C8-O10-C11-C12 135°; O10-C11-C12-N13 178° | 1.55 |
| 4 | C1-O2-C3-C4 -57°; C5-C6-S7-H31 169°; C6-C8-O10-C11 57°; C8-O10-C11-C12 140°; O10-C11-C12-N13 61° | 2.06 |
| 5 | C1-O2-C3-C4 58°; C5-C6-S7-H31 -51°; C6-C8-O10-C11 -162°; C8-O10-C11-C12 170°; O10-C11-C12-N13 -176° | 2.22 |